Isomers of C7H12N2O2 (calculated, isolated molecules, 298.15 K, machine-learned potential, ±0.5 kcal/mol):

isomer: relative enthalpy (kcal/mol)
C=C(C)NC(=O)NCC(C)=O: 0.0
C=CCCC(=O)O/N=C/CN: 55.9